Calculated conformers (gas phase, atoms numbered as in the SMILES, hydrogens last, from a machine-learned potential, ±0.1 kcal/mol):

**CO/C=C/C=C\C=C\NC(C)=O**

conformer: shape | energy above the lowest (kcal/mol)
1: C1-O2-C3-C4 0°; C3-C4-C5-C6 179°; C5-C6-C7-C8 -180°; C7-C8-N9-C10 180°; C8-N9-C10-C11 -179° | 0.00
2: C1-O2-C3-C4 0°; C3-C4-C5-C6 180°; C5-C6-C7-C8 180°; C7-C8-N9-C10 179°; C8-N9-C10-C11 1° | 1.10
3: C1-O2-C3-C4 171°; C3-C4-C5-C6 179°; C5-C6-C7-C8 -179°; C7-C8-N9-C10 -180°; C8-N9-C10-C11 -178° | 1.74
4: C1-O2-C3-C4 1°; C3-C4-C5-C6 174°; C5-C6-C7-C8 -34°; C7-C8-N9-C10 -172°; C8-N9-C10-C11 -180° | 2.36
5: C1-O2-C3-C4 -1°; C3-C4-C5-C6 -43°; C5-C6-C7-C8 176°; C7-C8-N9-C10 -180°; C8-N9-C10-C11 177° | 2.92

**COCC(=O)CCl**

1: C1-O2-C3-C4 -172°; O2-C3-C4-O5 -150°; C3-C4-C6-Cl7 63° | 0.00
2: C1-O2-C3-C4 -179°; O2-C3-C4-O5 179°; C3-C4-C6-Cl7 180° | 0.28
3: C1-O2-C3-C4 -73°; O2-C3-C4-O5 141°; C3-C4-C6-Cl7 -65° | 0.93
4: C1-O2-C3-C4 73°; O2-C3-C4-O5 3°; C3-C4-C6-Cl7 -24° | 1.00
5: C1-O2-C3-C4 -79°; O2-C3-C4-O5 8°; C3-C4-C6-Cl7 -30° | 1.01

**C[C@H]1SC[C@H]2CCC[C@H](CN)[C@H]2[C@H]1C(C)(C)C**

1: C8-C9-C10-N11 64°; C9-C10-N11-H34 68°; C12-C13-C14-C15 -62° | 0.00
2: C8-C9-C10-N11 -65°; C9-C10-N11-H34 -174°; C12-C13-C14-C15 -173° | 2.10
3: C8-C9-C10-N11 60°; C9-C10-N11-H34 -71°; C12-C13-C14-C15 -29° | 3.07
4: C8-C9-C10-N11 56°; C9-C10-N11-H34 -180°; C12-C13-C14-C15 98° | 3.71

**C[C@H]1SC[C@H]2CCC[C@H](CN)[C@@H]2[C@H]1C(C)(C)C**

1: C8-C9-C10-N11 67°; C9-C10-N11-H34 -62°; C12-C13-C14-C15 161°; C1 on C2 axial; C6 on C5 equatorial; C9 on C12 equatorial; C14 on C13 equatorial; C4 on C5 equatorial; C10 on C9 axial; C13 on C12 equatorial | 0.00
2: C8-C9-C10-N11 66°; C9-C10-N11-H34 -175°; C12-C13-C14-C15 58° | 0.19
3: C8-C9-C10-N11 161°; C9-C10-N11-H34 -159°; C12-C13-C14-C15 -64° | 2.16
4: C8-C9-C10-N11 -174°; C9-C10-N11-H34 76°; C12-C13-C14-C15 158° | 3.68
5: C8-C9-C10-N11 -38°; C9-C10-N11-H34 -62°; C12-C13-C14-C15 39°; C1 on C2 axial; C6 on C5 equatorial; C9 on C12 equatorial; C14 on C13 equatorial; C4 on C5 equatorial; C10 on C9 axial; C13 on C12 equatorial | 5.05